Calculated enthalpies of homolysis (isolated molecules, 298.15 K, from a machine-learned potential, ±0.02 eV)

CC(=O)NC(=O)NCO:

bond	radicals formed	enthalpy of homolysis (eV)
C-C	[CH3] + O=[C]NC(=O)NCO	3.927
C-O	[CH2]NC(=O)NC(C)=O + [OH]	4.012
C-H	CC(=O)NC(=O)N[CH]O + [H]	4.038
C-H	[CH2]C(=O)NC(=O)NCO + [H]	4.260
C-N	CC(=O)NC([NH])=O + [CH2]O	4.344
C-N	CC(=O)N[C]=O + [NH]CO	4.391
C-N	C[C]=O + [NH]C(=O)NCO	4.409
C-N	CC([NH])=O + O=[C]NCO	4.571
O-H	CC(=O)NC(=O)NC[O] + [H]	4.663
N-H	CC(=O)NC(=O)[N]CO + [H]	4.800
N-H	CC(=O)[N]C(=O)NCO + [H]	5.007

CC(=O)NC(=O)N[N+](=O)[O-]:

bond	radicals formed	enthalpy of homolysis (eV)
N-N	CC(=O)NC([NH])=O + O=[N+][O-]	2.086
C-N	CC(=O)N[C]=O + [NH][N+](=O)[O-]	3.928
C-C	[CH3] + O=[C]NC(=O)N[N+](=O)[O-]	3.969
C-H	[CH2]C(=O)NC(=O)N[N+](=O)[O-] + [H]	4.243
C-N	C[C]=O + [NH]C(=O)N[N+](=O)[O-]	4.395
C-N	CC([NH])=O + O=[C]N[N+](=O)[O-]	4.425
N-H	CC(=O)NC(=O)[N][N+](=O)[O-] + [H]	4.588
N-H	CC(=O)[N]C(=O)N[N+](=O)[O-] + [H]	5.025

CC(=O)NNC(=O)NC(F)(F)F:

bond	radicals formed	enthalpy of homolysis (eV)
C-N	C[C]=O + [NH]NC(=O)NC(F)(F)F	3.233
C-N	CC(=O)N[NH] + O=[C]NC(F)(F)F	3.286
N-N	CC([NH])=O + [NH]C(=O)NC(F)(F)F	3.460
N-H	CC(=O)N[N]C(=O)NC(F)(F)F + [H]	3.477
N-H	CC(=O)[N]NC(=O)NC(F)(F)F + [H]	3.504
C-C	[CH3] + O=[C]NNC(=O)NC(F)(F)F	3.934
C-N	CC(=O)NN[C]=O + [NH]C(F)(F)F	4.199
C-N	CC(=O)NNC([NH])=O + F[C](F)F	4.272
C-H	[CH2]C(=O)NNC(=O)NC(F)(F)F + [H]	4.289
N-H	CC(=O)NNC(=O)[N]C(F)(F)F + [H]	4.457
C-F	CC(=O)NNC(=O)N[C](F)F + [F]	5.385

CC(=O)NNC(=O)NN:

bond	radicals formed	enthalpy of homolysis (eV)
N-N	CC(=O)NNC([NH])=O + [NH2]	3.098
C-N	CC(=O)N[NH] + NN[C]=O	3.261
C-N	C[C]=O + [NH]NC(=O)NN	3.291
N-N	CC([NH])=O + [NH]C(=O)NN	3.421
N-H	CC(=O)NNC(=O)[N]N + [H]	3.454
N-H	CC(=O)N[N]C(=O)NN + [H]	3.464
C-N	CC(=O)NN[C]=O + [NH]N	3.516
N-H	CC(=O)[N]NC(=O)NN + [H]	3.527
N-H	CC(=O)NNC(=O)N[NH] + [H]	3.634
C-C	[CH3] + NNC(=O)NN[C]=O	3.921
C-H	[CH2]C(=O)NNC(=O)NN + [H]	4.311

CC(=O)NNC(=O)NS:

bond	radicals formed	enthalpy of homolysis (eV)
N-S	CC(=O)NNC([NH])=O + [SH]	2.962
S-H	CC(=O)NNC(=O)N[S] + [H]	3.191
C-N	CC(=O)N[NH] + O=[C]NS	3.260
C-N	C[C]=O + [NH]NC(=O)NS	3.302
C-N	CC(=O)NN[C]=O + [NH]S	3.478
N-N	CC([NH])=O + [NH]C(=O)NS	3.508
N-H	CC(=O)N[N]C(=O)NS + [H]	3.532
N-H	CC(=O)[N]NC(=O)NS + [H]	3.572
N-H	CC(=O)NNC(=O)[N]S + [H]	3.661
C-C	[CH3] + O=[C]NNC(=O)NS	3.904
C-H	[CH2]C(=O)NNC(=O)NS + [H]	4.259

CC(=O)NNC(=O)NS(C)(=O)=O:

bond	radicals formed	enthalpy of homolysis (eV)
N-S	CC(=O)NNC([NH])=O + C[S](=O)=O	3.421
C-S	CC(=O)NNC(=O)N[S](=O)=O + [CH3]	3.450
C-N	C[C]=O + CS(=O)(=O)NC(=O)N[NH]	3.468
C-N	CC(=O)N[NH] + CS(=O)(=O)N[C]=O	3.519
N-N	CC([NH])=O + CS(=O)(=O)NC([NH])=O	3.680
N-H	CC(=O)[N]NC(=O)NS(C)(=O)=O + [H]	3.755
N-H	CC(=O)N[N]C(=O)NS(C)(=O)=O + [H]	3.765
C-C	[CH3] + CS(=O)(=O)NC(=O)NN[C]=O	3.988
C-H	[CH2]C(=O)NNC(=O)NS(C)(=O)=O + [H]	4.288
C-N	CC(=O)NN[C]=O + CS([NH])(=O)=O	4.303
C-H	[CH2]S(=O)(=O)NC(=O)NNC(C)=O + [H]	4.521
N-H	CC(=O)NNC(=O)[N]S(C)(=O)=O + [H]	4.594